Calculated bonds broken and formed (gas phase, 298.15 K, bond dissociation enthalpies in kJ/mol, machine-learned potential, ±2 kJ/mol):

CCCC#N + chloromethane (CCl) -> acetonitrile (CC#N) + CCCCl; broken C-C in CCCC#N 508.2, C-Cl in chloromethane (CCl) 349.7; formed C-C in acetonitrile (CC#N) 511.7, C-Cl in CCCCl 356.2; ΔH 857.9 - 867.9 = -10.0 kJ/mol

C#Cc1csc(F)n1 + chlorine (ClCl) -> C#Cc1nc(F)sc1Cl + hydrogen chloride (Cl); broken C-H in C#Cc1csc(F)n1 500.1, Cl-Cl in chlorine (ClCl) 242.0; formed C-Cl in C#Cc1nc(F)sc1Cl 411.3, H-Cl in hydrogen chloride (Cl) 431.1; ΔH 742.1 - 842.4 = -100.3 kJ/mol

CC(=O)CC(Cl)Cl + chloromethane (CCl) -> acetone (CC(C)=O) + ClCC(Cl)Cl; broken C-C in CC(=O)CC(Cl)Cl 348.9, C-Cl in chloromethane (CCl) 349.7; formed C-C in acetone (CC(C)=O) 352.2, C-Cl in ClCC(Cl)Cl 347.0; ΔH 698.6 - 699.2 = -0.6 kJ/mol